# Computed conformers (isolated molecules, atoms numbered as in the SMILES, hydrogens last, from a machine-learned potential, ±0.1 kcal/mol)

## C=C(C)[C@H](O)/C=C\c1ccc(N)cc1

conformer: shape | relative energy (kcal/mol)
1: C1-C2-C4-O5 135°; C2-C4-O5-H21 178°; C2-C4-C6-C7 -107°; C6-C7-C8-C9 -146°; C10-C11-N12-H26 157° | 0.00
2: C1-C2-C4-O5 -109°; C2-C4-O5-H21 55°; C2-C4-C6-C7 -103°; C6-C7-C8-C9 -144°; C10-C11-N12-H26 -156° | 0.30
3: C1-C2-C4-O5 6°; C2-C4-O5-H21 -82°; C2-C4-C6-C7 -145°; C6-C7-C8-C9 149°; C10-C11-N12-H26 -26° | 0.37
4: C1-C2-C4-O5 -116°; C2-C4-O5-H21 -174°; C2-C4-C6-C7 -112°; C6-C7-C8-C9 -144°; C10-C11-N12-H26 -26° | 0.51
5: C1-C2-C4-O5 -115°; C2-C4-O5-H21 51°; C2-C4-C6-C7 -141°; C6-C7-C8-C9 -36°; C10-C11-N12-H26 -156° | 0.89

## Nc1nc2ccc(CO)cc2[nH]1

1: H13-N1-C2-N3 -11°; C6-C7-C8-O9 -127°; C7-C8-O9-H19 52° | 0.00
2: H13-N1-C2-N3 137°; C6-C7-C8-O9 -158°; C7-C8-O9-H19 -173° | 1.08
3: H13-N1-C2-N3 10°; C6-C7-C8-O9 -44°; C7-C8-O9-H19 170° | 1.80

## C[S@](=O)c1cc(S)n[nH]1

1: C1-S2-C4-C5 -71°; C5-C6-S7-H14 -178° | 0.00
2: C1-S2-C4-C5 -73°; C5-C6-S7-H14 1° | 0.89
3: C1-S2-C4-C5 66°; C5-C6-S7-H14 179° | 3.31
4: C1-S2-C4-C5 76°; C5-C6-S7-H14 15° | 4.00

## O=C(Nc1ncnnc1CO)c1nnco1

1: O1-C2-N3-C4 -8°; C2-N3-C4-N5 -136°; N8-C9-C10-O11 -32°; C9-C10-O11-H21 38°; O1-C2-C12-N13 174°; hydrogen bond O11-H···N8 2.14 Å | 0.00
2: O1-C2-N3-C4 -10°; C2-N3-C4-N5 -134°; N8-C9-C10-O11 81°; C9-C10-O11-H21 73°; O1-C2-C12-N13 176°; hydrogen bond O11-H···O1 1.96 Å | 0.88
3: O1-C2-N3-C4 -3°; C2-N3-C4-N5 -18°; N8-C9-C10-O11 -132°; C9-C10-O11-H21 -175°; O1-C2-C12-N13 -174°; hydrogen bond N3-H···O11 1.97 Å | 0.91
4: O1-C2-N3-C4 0°; C2-N3-C4-N5 0°; N8-C9-C10-O11 0°; C9-C10-O11-H21 1°; O1-C2-C12-N13 180°; hydrogen bond N3-H···N13 2.22 Å; hydrogen bond O11-H···N8 2.00 Å | 1.92
5: O1-C2-N3-C4 155°; C2-N3-C4-N5 -18°; N8-C9-C10-O11 -131°; C9-C10-O11-H21 178°; O1-C2-C12-N13 131°; hydrogen bond N3-H···O11 2.03 Å | 3.06